Computed positions (Å) and forces (eV/Å, ±0.009), one bond to hydrogen stretched or pressed. Atoms in the order of the SMILES, hydrogens last

molecule	bond	relaxed length (Å)	length (Å)	force on H, away from its neighbour (eV/Å)	energy above the relaxed shape (eV)
CO/C=N/CS(C)(=O)=O	C5–H14	1.096	1.425	-4.245	0.950
O=C(O)CCC(=O)CO	C4–H11	1.090	0.959	6.361	0.365
C#CC[C@@H]1C[C@H]1/C=C/CC(=O)O	C6–H19	1.083	0.995	3.830	0.152
CC(=O)N[C@@H]1CC[C@H](OC(C)=O)C1=O	C1–H17	1.088	1.415	-4.559	1.006
OC[C@@H]1C[C@H]1c1ccc(Cl)cc1	C3–H16	1.083	1.299	-4.080	0.541
CP(C)CC(=O)/C=C/O	C1–H10	1.090	1.002	3.718	0.148

**CO/C=N/CS(C)(=O)=O**

atom x y z Fx Fy Fz
C1 -1.207 -2.390 1.246 -0.016 -0.021 0.019
O2 -0.158 -2.657 0.313 0.011 0.043 -0.010
C3 0.158 -1.652 -0.493 -0.018 -0.142 0.102
N4 -0.440 -0.532 -0.487 0.317 0.207 -0.455
C5 0.085 0.447 -1.397 1.820 -1.516 -2.289
S6 1.177 1.587 -0.547 0.287 -0.200 -0.338
C7 0.147 2.298 0.697 -0.043 -0.041 -0.008
O8 1.536 2.605 -1.491 -0.038 0.012 0.085
O9 2.192 0.809 0.102 -0.020 0.052 0.050
H10 -1.326 -3.304 1.817 0.001 0.012 -0.001
H11 -0.929 -1.563 1.895 0.004 0.001 0.007
H12 -2.125 -2.139 0.721 -0.001 0.004 -0.009
H13 0.984 -1.918 -1.151 -0.041 0.049 -0.039
H14 0.905 -0.072 -2.440 -2.367 1.650 3.116
H15 -0.712 1.043 -1.838 0.115 -0.131 -0.228
H16 0.792 2.952 1.279 0.004 -0.007 -0.013
H17 -0.644 2.866 0.219 -0.015 0.019 0.001
H18 -0.252 1.496 1.311 -0.001 0.011 0.009

**O=C(O)CCC(=O)CO**

atom x y z Fx Fy Fz
O1 1.973 -0.142 0.557 0.028 -0.002 0.010
C2 1.280 -0.023 1.535 0.016 0.105 -0.114
O3 1.748 0.424 2.713 -0.009 -0.007 0.017
C4 -0.184 -0.356 1.599 0.792 4.366 -4.081
C5 -0.694 -0.782 0.237 0.001 0.097 -0.068
C6 -0.639 0.351 -0.759 -0.019 -0.033 -0.012
O7 -0.718 1.514 -0.427 -0.001 0.002 -0.004
C8 -0.502 -0.009 -2.217 -0.002 0.010 0.024
O9 -0.603 1.116 -3.036 -0.002 -0.003 -0.025
H10 2.684 0.621 2.580 -0.007 -0.015 0.001
H11 -0.306 -1.048 2.252 -0.830 -4.602 4.312
H12 -0.715 0.524 1.959 0.018 0.090 -0.077
H13 -1.739 -1.094 0.305 0.000 -0.001 0.014
H14 -0.127 -1.628 -0.148 0.003 -0.012 -0.002
H15 -1.274 -0.741 -2.472 -0.007 -0.008 -0.003
H16 0.468 -0.505 -2.334 0.014 0.000 -0.001
H17 -0.635 1.872 -2.436 0.004 0.012 0.010

**C#CC[C@@H]1C[C@H]1/C=C/CC(=O)O**

atom x y z Fx Fy Fz
C1 -0.802 -5.065 -1.296 -0.013 0.030 0.012
C2 -1.019 -3.993 -0.790 0.014 -0.034 -0.012
C3 -1.247 -2.682 -0.182 -0.008 0.025 -0.005
C4 -0.055 -1.767 -0.334 0.041 -0.012 -0.059
C5 1.072 -1.871 0.640 0.026 -0.003 -0.020
C6 0.152 -0.670 0.678 2.409 -0.088 -2.747
C7 0.655 0.638 0.232 0.066 -0.008 -0.074
C8 0.271 1.809 0.742 -0.034 -0.030 0.020
C9 0.800 3.123 0.270 0.006 0.002 -0.011
C10 -0.291 4.085 -0.121 -0.011 0.002 -0.012
O11 -1.460 3.970 0.133 0.000 0.000 0.003
O12 0.207 5.145 -0.793 -0.007 0.001 0.007
H13 -0.620 -6.012 -1.740 -0.001 0.003 -0.001
H14 -1.463 -2.815 0.880 -0.010 -0.002 0.009
H15 -2.131 -2.224 -0.630 0.009 -0.010 0.005
H16 0.209 -1.527 -1.356 0.003 -0.015 0.005
H17 2.077 -1.711 0.281 0.008 -0.006 -0.009
H18 0.981 -2.597 1.435 -0.007 0.015 0.000
H19 -0.504 -0.641 1.426 -2.519 0.097 2.884
H20 1.387 0.623 -0.572 -0.008 0.016 0.003
H21 -0.470 1.836 1.533 0.014 0.008 -0.011
H22 1.374 3.623 1.055 0.013 0.011 0.013
H23 1.478 3.002 -0.574 0.002 0.000 -0.004
H24 -0.545 5.721 -0.981 0.008 -0.004 0.002

**CC(=O)N[C@@H]1CC[C@H](OC(C)=O)C1=O**

atom x y z Fx Fy Fz
C1 4.343 0.274 -0.389 2.118 1.521 2.600
C2 3.175 -0.378 0.307 0.199 0.132 0.271
O3 3.300 -1.362 1.017 -0.023 -0.043 -0.043
N4 1.963 0.198 0.093 0.055 0.050 -0.063
C5 0.807 -0.258 0.804 -0.021 -0.047 0.003
C6 0.107 -1.513 0.281 -0.008 0.018 -0.038
C7 -1.316 -1.416 0.870 0.015 -0.009 0.003
C8 -1.607 0.079 1.091 0.009 -0.035 -0.007
O9 -2.708 0.619 0.361 0.004 0.010 -0.007
C10 -2.547 0.669 -0.975 0.022 -0.008 -0.021
C11 -3.740 1.278 -1.641 0.006 -0.026 -0.001
O12 -1.558 0.260 -1.531 -0.032 0.010 0.025
C13 -0.287 0.785 0.773 -0.005 0.058 -0.018
O14 -0.151 1.954 0.517 -0.002 -0.027 0.002
H15 4.923 -0.498 -0.888 0.194 0.118 0.215
H16 4.039 1.026 -1.111 0.140 0.171 0.164
H17 5.171 0.874 0.589 -2.669 -1.927 -3.154
H18 1.896 1.092 -0.365 -0.005 0.001 0.017
H19 1.071 -0.427 1.857 0.010 0.003 0.000
H20 0.630 -2.414 0.586 0.005 -0.007 0.005
H21 0.072 -1.467 -0.805 0.002 0.000 0.029
H22 -1.370 -1.936 1.825 -0.005 0.004 0.004
H23 -2.059 -1.859 0.213 -0.007 0.002 -0.002
H24 -1.863 0.288 2.127 -0.004 0.006 0.015
H25 -3.928 2.263 -1.221 -0.003 0.015 0.007
H26 -4.616 0.661 -1.451 0.005 0.012 0.001
H27 -3.559 1.350 -2.707 -0.002 -0.003 -0.003

**OC[C@@H]1C[C@H]1c1ccc(Cl)cc1**

atom x y z Fx Fy Fz
O1 0.327 3.083 1.823 -0.007 -0.009 0.042
C2 -0.833 2.290 2.011 0.014 0.132 -0.248
C3 -1.040 1.305 0.900 -0.358 1.439 -3.288
C4 -1.794 0.044 1.170 -0.048 0.062 -0.090
C5 -0.299 -0.011 0.964 0.008 0.062 -0.140
C6 0.274 -0.634 -0.253 0.023 -0.027 0.007
C7 1.445 -1.387 -0.158 -0.020 0.013 0.007
C8 2.008 -1.992 -1.275 0.038 -0.030 -0.007
C9 1.392 -1.842 -2.508 -0.001 0.001 -0.006
Cl10 2.079 -2.594 -3.908 0.005 0.001 0.002
C11 0.227 -1.096 -2.634 -0.013 0.006 -0.019
C12 -0.323 -0.499 -1.508 -0.035 -0.011 -0.027
H13 1.057 2.491 1.632 -0.012 0.001 -0.004
H14 -0.790 1.753 2.965 0.003 -0.053 -0.003
H15 -1.664 2.991 2.062 -0.004 -0.001 0.010
H16 -1.159 1.827 -0.283 0.394 -1.601 3.732
H17 -2.164 -0.119 2.172 -0.017 0.018 0.003
H18 -2.410 -0.361 0.381 0.004 -0.019 0.002
H19 0.286 -0.171 1.862 0.013 0.022 -0.010
H20 1.923 -1.506 0.805 0.002 -0.003 -0.003
H21 2.912 -2.577 -1.194 -0.014 0.017 0.006
H22 -0.240 -0.987 -3.603 0.009 -0.005 0.023
H23 -1.233 0.077 -1.620 0.015 -0.017 0.009

**CP(C)CC(=O)/C=C/O**

atom x y z Fx Fy Fz
C1 -1.228 1.004 2.521 0.122 -3.287 -1.249
P2 -0.477 1.048 0.846 0.003 -0.058 -0.004
C3 1.258 1.430 1.302 -0.023 0.027 0.005
C4 -0.304 -0.784 0.589 -0.016 -0.005 -0.019
C5 0.477 -1.059 -0.669 0.022 -0.008 0.013
O6 1.647 -1.398 -0.621 -0.026 0.002 -0.007
C7 -0.242 -0.850 -1.937 -0.014 0.004 -0.003
C8 0.378 -1.083 -3.101 -0.017 0.021 0.006
O9 -0.150 -0.929 -4.328 0.036 -0.013 -0.013
H10 -1.270 1.937 2.885 -0.148 3.466 1.338
H11 -2.246 0.623 2.458 0.018 -0.065 -0.029
H12 -0.655 0.381 3.209 0.002 -0.066 -0.038
H13 1.904 1.295 0.436 0.009 -0.001 -0.016
H14 1.615 0.788 2.108 0.005 -0.016 0.011
H15 1.320 2.471 1.618 0.009 -0.003 -0.005
H16 0.207 -1.243 1.435 0.005 0.004 0.004
H17 -1.316 -1.188 0.501 0.014 0.004 0.005
H18 -1.266 -0.497 -1.906 0.018 -0.003 -0.002
H19 1.400 -1.431 -3.129 0.013 -0.009 0.003
H20 -1.049 -0.600 -4.248 -0.031 0.004 0.002